## Bond dissociation enthalpy by substituent (calculated, isolated molecules, 298.15 K, from a machine-learned potential, ±0.03 eV)

substituent: molecule; product; bond dissociation enthalpy (eV)
- ethynyl: C#Cc1ccc2ccc(OC)nc2c1; C#Cc1[c]c2nc(OC)ccc2cc1 + [H]; 5.032
- methoxy: COc1ccc2ccc(OC)nc2c1; COc1[c]c2nc(OC)ccc2cc1 + [H]; 4.988
- vinyl: C=Cc1ccc2ccc(OC)nc2c1; C=Cc1[c]c2nc(OC)ccc2cc1 + [H]; 4.984
- aminomethyl: COc1ccc2ccc(CN)cc2n1; COc1ccc2ccc(CN)[c]c2n1 + [H]; 4.973
- methoxycarbonyl: COC(=O)c1ccc2ccc(OC)nc2c1; COC(=O)c1[c]c2nc(OC)ccc2cc1 + [H]; 5.017
- isopropyl: COc1ccc2ccc(C(C)C)cc2n1; COc1ccc2ccc(C(C)C)[c]c2n1 + [H]; 4.962
- fluoro: COc1ccc2ccc(F)cc2n1; COc1ccc2ccc(F)[c]c2n1 + [H]; 5.094
- hydroxymethyl: COc1ccc2ccc(CO)cc2n1; COc1ccc2ccc(CO)[c]c2n1 + [H]; 4.978
- H: COc1ccc2ccccc2n1; COc1ccc2ccc[c]c2n1 + [H]; 4.974
- nitro: COc1ccc2ccc([N+](=O)[O-])cc2n1; COc1ccc2ccc([N+](=O)[O-])[c]c2n1 + [H]; 5.100
- tert-butyl: COc1ccc2ccc(C(C)(C)C)cc2n1; COc1ccc2ccc(C(C)(C)C)[c]c2n1 + [H]; 4.919
- carbamoyl: COc1ccc2ccc(C(N)=O)cc2n1; COc1ccc2ccc(C(N)=O)[c]c2n1 + [H]; 4.891
- acetoxy: COc1ccc2ccc(OC(C)=O)cc2n1; COc1ccc2ccc(OC(C)=O)[c]c2n1 + [H]; 5.069
- methylthio: COc1ccc2ccc(SC)cc2n1; COc1ccc2ccc(SC)[c]c2n1 + [H]; 4.958
- mercapto: COc1ccc2ccc(S)cc2n1; COc1ccc2ccc(S)[c]c2n1 + [H]; 4.982
- cyclopropyl: COc1ccc2ccc(C3CC3)cc2n1; COc1ccc2ccc(C3CC3)[c]c2n1 + [H]; 4.963
- methylsulfonyl: COc1ccc2ccc(S(C)(=O)=O)cc2n1; COc1ccc2ccc(S(C)(=O)=O)[c]c2n1 + [H]; 5.046
- bromo: COc1ccc2ccc(Br)cc2n1; COc1ccc2ccc(Br)[c]c2n1 + [H]; 5.029
- amino: COc1ccc2ccc(N)cc2n1; COc1ccc2ccc(N)[c]c2n1 + [H]; 5.010
- phenyl: COc1ccc2ccc(-c3ccccc3)cc2n1; COc1ccc2ccc(-c3ccccc3)[c]c2n1 + [H]; 4.972
- formyl: COc1ccc2ccc(C=O)cc2n1; COc1ccc2ccc(C=O)[c]c2n1 + [H]; 5.008
- methyl: COc1ccc2ccc(C)cc2n1; COc1ccc2ccc(C)[c]c2n1 + [H]; 4.973
- cyano: COc1ccc2ccc(C#N)cc2n1; COc1ccc2ccc(C#N)[c]c2n1 + [H]; 5.054
- trifluoromethyl: COc1ccc2ccc(C(F)(F)F)cc2n1; COc1ccc2ccc(C(F)(F)F)[c]c2n1 + [H]; 5.044
- hydroxy: COc1ccc2ccc(O)cc2n1; COc1ccc2ccc(O)[c]c2n1 + [H]; 5.014
- ethyl: CCc1ccc2ccc(OC)nc2c1; CCc1[c]c2nc(OC)ccc2cc1 + [H]; 4.971
- chloro: COc1ccc2ccc(Cl)cc2n1; COc1ccc2ccc(Cl)[c]c2n1 + [H]; 5.052
- carboxy: COc1ccc2ccc(C(=O)O)cc2n1; COc1ccc2ccc(C(=O)O)[c]c2n1 + [H]; 5.024
- dimethylamino: COc1ccc2ccc(N(C)C)cc2n1; COc1ccc2ccc(N(C)C)[c]c2n1 + [H]; 4.935
- acetyl: COc1ccc2ccc(C(C)=O)cc2n1; COc1ccc2ccc(C(C)=O)[c]c2n1 + [H]; 4.937
- acetamido: COc1ccc2ccc(NC(C)=O)cc2n1; COc1ccc2ccc(NC(C)=O)[c]c2n1 + [H]; 4.999